Bonds broken and formed (computed, gas phase, 298.15 K, bond dissociation enthalpies in kJ/mol, ±2 kJ/mol):

CCC1CC(C#N)CO1 + [H][H] -> CC + N#CC1CCOC1
Broken: C-C in CCC1CC(C#N)CO1 360.9, H-H in [H][H] 435.4
Formed: C-H in CC 422.8, C-H in N#CC1CCOC1 394.1
ΔH = 796.3 - 816.9 = -20.6 kJ/mol

O=C(O)C=CO + F -> O=C(F)C=CO + O
Broken: C-O in O=C(O)C=CO 469.2, F-H in F 570.3
Formed: C-F in O=C(F)C=CO 516.0, O-H in O 496.4
ΔH = 1039.5 - 1012.4 = 27.1 kJ/mol

CCCC=CC(=O)COC(C)=O + C -> CCCC=CC(=O)COC + CC=O
Broken: O-C in CCCC=CC(=O)COC(C)=O 415.5, C-H in C 438.0
Formed: O-C in CCCC=CC(=O)COC 346.4, C-H in CC=O 372.9
ΔH = 853.5 - 719.3 = 134.2 kJ/mol